# Isomers of C7H10F3NO (calculated, gas phase, 298.15 K, from a machine-learned potential, ±0.9 kJ/mol)

isomer	ΔH relative to the lowest isomer listed (kJ/mol)
CC(=O)CN(C)/C=C\C(F)(F)F	15.7
CC(=O)CN(C)/C=C/C(F)(F)F	0.0